## Reaction enthalpies from bond strengths, calculated (isolated molecules, 298.15 K, bond dissociation enthalpies in kcal/mol, ±0.5 kcal/mol)

C[Si](C)(C)CCCO + bromine (BrBr) → OCBr + C[Si](C)(C)CCBr; broken C-C in C[Si](C)(C)CCCO 83.8, Br-Br in bromine (BrBr) 46.0; formed C-Br in OCBr 68.7, C-Br in C[Si](C)(C)CCBr 69.2; ΔH 129.8 - 137.9 = -8.1 kcal/mol

O=C(Cl)c1nnon1 + hydrogen bromide (Br) → Brc1nnon1 + O=CCl; broken C-C in O=C(Cl)c1nnon1 100.5, Br-H in hydrogen bromide (Br) 87.2; formed C-Br in Brc1nnon1 85.9, C-H in O=CCl 91.2; ΔH 187.7 - 177.1 = 10.6 kcal/mol

NC(=O)COCCO + ammonia (N) → hydroxylamine (NO) + CCOCC(N)=O; broken O-C in NC(=O)COCCO 95.6, N-H in ammonia (N) 107.2; formed O-N in hydroxylamine (NO) 63.6, C-H in CCOCC(N)=O 102.8; ΔH 202.8 - 166.4 = 36.4 kcal/mol

OCC1CCCC1Cl + chloromethane (CCl) → methane (C) + OC(Cl)C1CCCC1Cl; broken H-C in OCC1CCCC1Cl 95.2, C-Cl in chloromethane (CCl) 83.6; formed H-C in methane (C) 104.7, C-Cl in OC(Cl)C1CCCC1Cl 84.3; ΔH 178.8 - 189.0 = -10.2 kcal/mol

ClCN=CCBr + ammonia (N) → NC=NCCl + bromomethane (CBr); broken C-C in ClCN=CCBr 90.2, N-H in ammonia (N) 107.2; formed C-N in NC=NCCl 100.8, C-H in bromomethane (CBr) 100.6; ΔH 197.4 - 201.4 = -4.0 kcal/mol

CC(C)(CN)CC(N)=O + hydrogen fluoride (F) → CC(C)(F)CN + acetamide (CC(N)=O); broken C-C in CC(C)(CN)CC(N)=O 86.6, F-H in hydrogen fluoride (F) 136.3; formed C-F in CC(C)(F)CN 117.3, C-H in acetamide (CC(N)=O) 98.5; ΔH 222.9 - 215.8 = 7.1 kcal/mol

C=CC(=O)CC#CC + chlorine (ClCl) → hydrogen chloride (Cl) + C=CC(=O)C(Cl)C#CC; broken H-C in C=CC(=O)CC#CC 83.6, Cl-Cl in chlorine (ClCl) 57.8; formed H-Cl in hydrogen chloride (Cl) 103.0, C-Cl in C=CC(=O)C(Cl)C#CC 63.8; ΔH 141.4 - 166.8 = -25.4 kcal/mol